# Enthalpies of homolysis of CCN1CCOC(CN)C1, calculated (gas phase, 298.15 K, machine-learned potential, ±0.02 eV)

bond: radicals formed; enthalpy of homolysis (eV)
C-H: [CH2]CN1CCOC(CN)C1 + hydrogen atom ([H]); 4.384
N-H: CCN1CCOC(C[NH])C1 + hydrogen atom ([H]); 4.341
C-H: CCN1C[CH]OC(CN)C1 + hydrogen atom ([H]); 4.210
C-H: CCN1CCO[C](CN)C1 + hydrogen atom ([H]); 4.178
C-H: CCN1[CH]COC(CN)C1 + hydrogen atom ([H]); 4.037
C-H: CCN1[CH]C(CN)OCC1 + hydrogen atom ([H]); 4.025
C-H: CCN1CCOC([CH]N)C1 + hydrogen atom ([H]); 4.024
C-H: C[CH]N1CCOC(CN)C1 + hydrogen atom ([H]); 4.014
C-N: [CH2]C1CN(CC)CCO1 + amino radical ([NH2]); 3.780
C-C: CCN1C[CH]OCC1 + [CH2]N; 3.575
C-C: methyl radical ([CH3]) + [CH2]N1CCOC(CN)C1; 3.557
C-N: ethyl radical ([CH2]C) + NCC1C[N]CCO1; 3.474